## Acidities (computed, isolated molecules, 298.15 K, machine-learned potential, ±0.6 kcal/mol)

### N#Cc1cccc(NC(=O)NC#CC2CC2)c1

ion formed: atom, deprotonation enthalpy (kcal/mol)
N#Cc1cccc(NC(=O)[N-]C#CC2CC2)c1: N, 332.4
N#Cc1cccc([N-]C(=O)NC#CC2CC2)c1: N, 334.2

### COC(=O)N(O)c1cc2ccccc2cn1

COC(=O)N([O-])c1cc2ccccc2cn1: O, 351.9

### COC(=O)C1(F)CCNC1

COC(=O)C1(F)CC[N-]C1: N, 381.5

### C#Cc1nc(C=C)cs1

[C-]#Cc1nc(C=C)cs1: C, 361.2